Geometry, computed (isolated molecules, Å, at the energy minimum)

C=C(C)[C@H]1O[C@@H]1CF, C6H9FO:

17
C6H9FO
H 0.5205 -1.4325 -0.3566
C -0.4165 -0.6056 2.0995
C 1.9162 0.4613 -1.7632
H 0.4741 -0.0096 2.3051
H -2.8782 0.3572 1.3708
H -2.5565 0.3960 -0.4583
H -0.1196 -1.6542 2.1539
H -1.1492 -0.4151 2.8798
C -0.9744 -0.2787 0.7476
H 1.9724 1.0665 -2.6670
C -2.2067 0.1855 0.5416
F 2.9202 0.8842 -0.9055
C 0.5922 0.6228 -1.0859
H 0.3216 1.6273 -0.7788
O -0.4662 -0.1207 -1.6892
H 2.0868 -0.5849 -2.0127
C -0.0367 -0.4995 -0.3812

Rotational constants (GHz): 3.681, 1.199, 0.982

CC(C)[C@H]1CC[C@@H]1Cc1ccccc1, C14H20:

34
C14H20
H -3.8017 -1.0114 -4.3358
H -1.9864 -2.5950 -3.7622
H 0.1563 2.0620 -1.4434
C -1.8594 -0.6270 -0.9928
C -1.0580 -0.4480 0.2671
C 0.2316 0.3147 0.0039
H 1.3795 2.9912 1.0764
C -2.2402 -1.7927 -3.0834
C 0.1205 1.8053 -0.3874
H 2.9384 -0.2227 0.6753
H -0.7545 -2.3480 -1.6402
H 4.0433 0.0086 2.8912
C -1.5473 -1.6524 -1.8871
H 2.2832 2.0389 -0.1165
C -3.5834 0.1196 -2.5230
C 1.1232 0.7380 1.1977
H 3.4749 1.5763 2.3115
H 1.2397 -1.4238 2.9090
C 2.3221 -0.1105 1.5747
C 3.1543 0.5884 2.6427
C 1.8960 -1.4978 2.0393
H -0.7724 2.2504 0.0543
H 2.5691 0.7134 3.5561
H 1.3576 -2.0326 1.2569
H -1.6464 0.1039 1.0046
C -2.8862 0.2550 -1.3264
H -3.1442 1.0527 -0.6413
H 2.7601 -2.0992 2.3226
H -4.3779 0.8120 -2.7642
C -3.2612 -0.9041 -3.4061
H 0.8383 -0.2212 -0.7329
C 1.3687 2.0835 0.4769
H 0.4929 0.8957 2.0809
H -0.8304 -1.4236 0.7019

Rotational constants (GHz): 1.649, 0.319, 0.288

O=C1NC(=O)[C@H](B(O)O)[C@H]1O, C4H6BNO5:

17
C4H6BNO5
C -0.5893 1.2725 0.3202
C -0.1609 -0.7443 -0.9286
H 0.8642 -0.9995 -1.2113
O -1.0152 -1.8547 -1.0680
C -0.6360 0.4003 -1.8224
H -1.0809 2.4170 -1.3768
H 0.6105 1.1996 2.4867
H -1.0719 -2.0606 -2.0064
N -0.7901 1.5189 -1.0240
C -0.2317 -0.1841 0.4867
H 2.5765 -1.4510 1.8376
O -0.6733 2.1066 1.1937
O -0.8568 0.3353 -3.0036
O 1.2446 0.4700 2.4827
H -1.0803 -0.6541 0.9956
B 1.0249 -0.3685 1.4440
O 1.8656 -1.4033 1.1941

Rotational constants (GHz): 1.660, 0.920, 0.658